## Conformers (computed, isolated molecules, atoms numbered as in the SMILES, hydrogens last, from a machine-learned potential, ±0.1 kcal/mol)

### OCC/C=C\C=C/Cc1ccccc1

| conformer | shape | ΔE (kcal/mol) |
| --- | --- | --- |
| 1 | H15-O1-C2-C3 -55°; O1-C2-C3-C4 65°; C2-C3-C4-C5 -96°; C4-C5-C6-C7 -179°; C6-C7-C8-C9 111° | 0.00 |
| 2 | H15-O1-C2-C3 54°; O1-C2-C3-C4 -64°; C2-C3-C4-C5 99°; C4-C5-C6-C7 176°; C6-C7-C8-C9 122° | 0.07 |
| 3 | H15-O1-C2-C3 180°; O1-C2-C3-C4 177°; C2-C3-C4-C5 91°; C4-C5-C6-C7 -180°; C6-C7-C8-C9 114° | 1.53 |
| 4 | H15-O1-C2-C3 177°; O1-C2-C3-C4 -62°; C2-C3-C4-C5 -123°; C4-C5-C6-C7 -179°; C6-C7-C8-C9 110° | 1.64 |
| 5 | H15-O1-C2-C3 65°; O1-C2-C3-C4 174°; C2-C3-C4-C5 103°; C4-C5-C6-C7 -177°; C6-C7-C8-C9 113° | 1.64 |

### OCC/C=C\C=C\Cc1ccccc1

| conformer | shape | ΔE (kcal/mol) |
| --- | --- | --- |
| 1 | H15-O1-C2-C3 -50°; O1-C2-C3-C4 64°; C2-C3-C4-C5 -99°; C4-C5-C6-C7 180°; C6-C7-C8-C9 -1° | 0.00 |
| 2 | H15-O1-C2-C3 54°; O1-C2-C3-C4 -64°; C2-C3-C4-C5 95°; C4-C5-C6-C7 -175°; C6-C7-C8-C9 -112° | 0.03 |
| 3 | H15-O1-C2-C3 54°; O1-C2-C3-C4 -64°; C2-C3-C4-C5 96°; C4-C5-C6-C7 -179°; C6-C7-C8-C9 -118° | 0.15 |
| 4 | H15-O1-C2-C3 54°; O1-C2-C3-C4 -64°; C2-C3-C4-C5 97°; C4-C5-C6-C7 179°; C6-C7-C8-C9 118° | 0.41 |
| 5 | H15-O1-C2-C3 64°; O1-C2-C3-C4 174°; C2-C3-C4-C5 101°; C4-C5-C6-C7 179°; C6-C7-C8-C9 -3° | 1.48 |

### OCC/C=C/C=C/OC(F)(F)F

| conformer | shape | ΔE (kcal/mol) |
| --- | --- | --- |
| 1 | H13-O1-C2-C3 52°; O1-C2-C3-C4 -64°; C2-C3-C4-C5 107°; C4-C5-C6-C7 -180°; C6-C7-O8-C9 -176° | 0.00 |
| 2 | H13-O1-C2-C3 -176°; O1-C2-C3-C4 63°; C2-C3-C4-C5 121°; C4-C5-C6-C7 180°; C6-C7-O8-C9 179° | 1.01 |
| 3 | H13-O1-C2-C3 179°; O1-C2-C3-C4 177°; C2-C3-C4-C5 117°; C4-C5-C6-C7 -180°; C6-C7-O8-C9 -180° | 1.24 |
| 4 | H13-O1-C2-C3 -75°; O1-C2-C3-C4 62°; C2-C3-C4-C5 112°; C4-C5-C6-C7 -180°; C6-C7-O8-C9 -179° | 1.40 |
| 5 | H13-O1-C2-C3 -49°; O1-C2-C3-C4 66°; C2-C3-C4-C5 13°; C4-C5-C6-C7 -180°; C6-C7-O8-C9 -179° | 1.48 |

### OCC/C=C\C=C/OC(F)(F)F

| conformer | shape | ΔE (kcal/mol) |
| --- | --- | --- |
| 1 | H13-O1-C2-C3 -57°; O1-C2-C3-C4 64°; C2-C3-C4-C5 -96°; C4-C5-C6-C7 -179°; C6-C7-O8-C9 175° | 0.00 |
| 2 | H13-O1-C2-C3 67°; O1-C2-C3-C4 -60°; C2-C3-C4-C5 -88°; C4-C5-C6-C7 179°; C6-C7-O8-C9 177° | 1.63 |
| 3 | H13-O1-C2-C3 65°; O1-C2-C3-C4 -179°; C2-C3-C4-C5 -105°; C4-C5-C6-C7 -180°; C6-C7-O8-C9 177° | 1.75 |
| 4 | H13-O1-C2-C3 66°; O1-C2-C3-C4 174°; C2-C3-C4-C5 110°; C4-C5-C6-C7 180°; C6-C7-O8-C9 -177° | 1.86 |
| 5 | H13-O1-C2-C3 69°; O1-C2-C3-C4 61°; C2-C3-C4-C5 127°; C4-C5-C6-C7 -179°; C6-C7-O8-C9 179° | 2.01 |

### OCC/C=C\C=C\OC(F)(F)F

| conformer | shape | ΔE (kcal/mol) |
| --- | --- | --- |
| 1 | H13-O1-C2-C3 177°; O1-C2-C3-C4 -62°; C2-C3-C4-C5 -118°; C4-C5-C6-C7 179°; C6-C7-O8-C9 -179° | 0.00 |
| 2 | H13-O1-C2-C3 179°; O1-C2-C3-C4 175°; C2-C3-C4-C5 107°; C4-C5-C6-C7 180°; C6-C7-O8-C9 178° | 0.01 |
| 3 | H13-O1-C2-C3 -67°; O1-C2-C3-C4 59°; C2-C3-C4-C5 86°; C4-C5-C6-C7 -180°; C6-C7-O8-C9 177° | 0.03 |
| 4 | H13-O1-C2-C3 -70°; O1-C2-C3-C4 60°; C2-C3-C4-C5 100°; C4-C5-C6-C7 179°; C6-C7-O8-C9 177° | 0.09 |
| 5 | H13-O1-C2-C3 -65°; O1-C2-C3-C4 -174°; C2-C3-C4-C5 -110°; C4-C5-C6-C7 -179°; C6-C7-O8-C9 -174° | 0.21 |

### OCC/C=C/C=C/Oc1ccccc1

| conformer | shape | ΔE (kcal/mol) |
| --- | --- | --- |
| 1 | H15-O1-C2-C3 -51°; O1-C2-C3-C4 64°; C2-C3-C4-C5 -106°; C4-C5-C6-C7 -180°; C6-C7-O8-C9 155° | 0.00 |
| 2 | H15-O1-C2-C3 -49°; O1-C2-C3-C4 63°; C2-C3-C4-C5 -105°; C4-C5-C6-C7 -179°; C6-C7-O8-C9 -3° | 0.56 |
| 3 | H15-O1-C2-C3 63°; O1-C2-C3-C4 174°; C2-C3-C4-C5 112°; C4-C5-C6-C7 180°; C6-C7-O8-C9 -153° | 1.58 |
| 4 | H15-O1-C2-C3 -64°; O1-C2-C3-C4 178°; C2-C3-C4-C5 114°; C4-C5-C6-C7 180°; C6-C7-O8-C9 -153° | 1.61 |
| 5 | H15-O1-C2-C3 -61°; O1-C2-C3-C4 179°; C2-C3-C4-C5 117°; C4-C5-C6-C7 -178°; C6-C7-O8-C9 3° | 2.24 |